Computed enthalpies of homolysis (gas phase, 298.15 K, machine-learned potential, ±1.9 kJ/mol):

CC=C=CCCO:

bond: radicals formed, enthalpy of homolysis (kJ/mol)
C-C: [CH2]C=C=CC + [CH2]O, 313.3
C-C: [CH3] + [CH]=C=CCCO, 332.0
C-C: [CH]=C=CC + [CH2]CO, 335.3
C-H: C[C]=C=CCCO + [H], 363.1
C-H: CC=C=[C]CCO + [H], 366.4
C-H: CC=C=C[CH]CO + [H], 370.0
C-H: [CH2]C=C=CCCO + [H], 371.2
C-H: CC=C=CC[CH]O + [H], 396.9
C-O: [CH2]CC=C=CC + [OH], 399.1
O-H: CC=C=CCC[O] + [H], 443.7

CC=C=CCN:

C-C: [CH]=C=CC + [CH2]N, 301.8
C-N: [CH2]C=C=CC + [NH2], 306.9
C-H: CC=C=C[CH]N + [H], 331.0
C-C: [CH3] + [CH]=C=CCN, 333.5
C-H: C[C]=C=CCN + [H], 365.8
C-H: CC=C=[C]CN + [H], 371.1
C-H: [CH2]C=C=CCN + [H], 371.7
N-H: CC=C=CC[NH] + [H], 422.6

CC=C=CCO:

C-C: [CH]=C=CC + [CH2]O, 317.4
C-C: [CH3] + [CH]=C=CCO, 334.8
C-O: [CH2]C=C=CC + [OH], 340.3
C-H: CC=C=C[CH]O + [H], 352.9
C-H: C[C]=C=CCO + [H], 365.6
C-H: [CH2]C=C=CCO + [H], 372.9
C-H: CC=C=[C]CO + [H], 375.3
O-H: CC=C=CC[O] + [H], 441.7

CC=C=CCOC:

C-O: [CH2]C=C=CC + C[O], 303.4
C-C: [CH]=C=CC + [CH2]OC, 315.5
C-C: [CH3] + [CH]=C=CCOC, 335.1
C-O: CC=C=CC[O] + [CH3], 350.8
C-H: CC=C=C[CH]OC + [H], 352.4
C-H: C[C]=C=CCOC + [H], 366.2
C-H: [CH2]C=C=CCOC + [H], 372.7
C-H: CC=C=[C]COC + [H], 374.5
C-H: [CH2]OCC=C=CC + [H], 403.3

CC=C=CNC(C)=O:

C-C: [CH3] + [CH]=C=CNC(C)=O, 316.9
C-N: CC=C=C[NH] + C[C]=O, 345.3
C-H: C[C]=C=CNC(C)=O + [H], 348.2
C-N: [CH]=C=CC + CC([NH])=O, 357.9
C-C: CC=C=CN[C]=O + [CH3], 371.2
C-H: [CH2]C=C=CNC(C)=O + [H], 371.7
C-H: CC=C=[C]NC(C)=O + [H], 386.1
N-H: CC=C=C[N]C(C)=O + [H], 396.7
C-H: [CH2]C(=O)NC=C=CC + [H], 409.9

CC=C=COc1ccccc1:

C-O: [CH]=C=CC + [O]c1ccccc1, 224.6
C-C: [CH3] + [CH]=C=COc1ccccc1, 324.9
C-O: CC=C=C[O] + [c]1ccccc1, 326.0
C-H: C[C]=C=COc1ccccc1 + [H], 355.3
C-H: [CH2]C=C=COc1ccccc1 + [H], 370.4
C-H: CC=C=[C]Oc1ccccc1 + [H], 399.2
C-H: CC=C=COc1c[c]ccc1 + [H], 470.9
C-H: CC=C=COc1[c]cccc1 + [H], 473.1
C-H: CC=C=COc1cc[c]cc1 + [H], 474.1

CC=C=CS(C)(=O)=O:

C-S: [CH]=C=CC + C[S](=O)=O, 247.2
C-S: CC=C=C[S](=O)=O + [CH3], 298.4
C-C: [CH3] + [CH]=C=CS(C)(=O)=O, 344.2
C-H: C[C]=C=CS(C)(=O)=O + [H], 368.4
C-H: [CH2]C=C=CS(C)(=O)=O + [H], 373.5
C-H: CC=C=[C]S(C)(=O)=O + [H], 397.8
C-H: [CH2]S(=O)(=O)C=C=CC + [H], 435.6

CC=C=Cc1ccc(C(F)(F)F)cc1:

C-C: [CH3] + [CH]=C=Cc1ccc(C(F)(F)F)cc1, 311.0
C-H: C[C]=C=Cc1ccc(C(F)(F)F)cc1 + [H], 339.9
C-H: CC=C=[C]c1ccc(C(F)(F)F)cc1 + [H], 361.6
C-H: [CH2]C=C=Cc1ccc(C(F)(F)F)cc1 + [H], 373.9
C-C: [CH]=C=CC + FC(F)(F)c1cc[c]cc1, 401.6
C-C: CC=C=Cc1cc[c]cc1 + F[C](F)F, 465.2
C-H: CC=C=Cc1[c]cc(C(F)(F)F)cc1 + [H], 475.2
C-H: CC=C=Cc1c[c]c(C(F)(F)F)cc1 + [H], 476.5
C-F: CC=C=Cc1ccc([C](F)F)cc1 + [F], 493.9